Reaction enthalpies from bond strengths, calculated (isolated molecules, 298.15 K, bond dissociation enthalpies in kcal/mol, machine-learned potential, ±0.5 kcal/mol):

CN(C)c1cccc(OCCO)c1 + Br → OCBr + COc1cccc(N(C)C)c1; broken C-C in CN(C)c1cccc(OCCO)c1 86.1, Br-H in Br 87.2; formed C-Br in OCBr 68.7, C-H in COc1cccc(N(C)C)c1 97.3; ΔH 173.3 - 166.0 = 7.3 kcal/mol

C#CCSCC#C + OO → C#CO + C#CCSCO; broken C-C in C#CCSCC#C 117.6, O-O in OO 50.1; formed C-O in C#CO 122.4, C-O in C#CCSCO 89.1; ΔH 167.7 - 211.5 = -43.8 kcal/mol

COC(=O)C(C)(C)CC(=O)O + Br → CBr + COC(=O)C(C)CC(=O)O; broken C-C in COC(=O)C(C)(C)CC(=O)O 81.5, Br-H in Br 87.2; formed C-Br in CBr 70.2, C-H in COC(=O)C(C)CC(=O)O 92.3; ΔH 168.7 - 162.5 = 6.2 kcal/mol